**Isomers (calculated, gas phase, 298.15 K)**

C6H12ClN (±0.016 eV)

| isomer | enthalpy above the lowest of these (eV) |
| --- | --- |
| C/N=C(\Cl)CC(C)C | 0.000 |
| C=C(C)CC[C@H](N)Cl | 0.102 |
| CCC/C(CCl)=N\C | 0.386 |
| N[C@H](Cl)CCC1CC1 | 0.507 |

C5H9BrN2O2 (±0.02 eV)

| isomer | enthalpy above the lowest of these (eV) |
| --- | --- |
| CC(=O)NC[C@H](Br)C(N)=O | 0.000 |
| CC(=O)NCC(=O)NCBr | 0.186 |
| CC(=O)[C@H](N)C(=O)NCBr | 0.688 |
| CO/C(CC(N)=O)=N/CBr | 1.170 |
| N[C@H](Br)C(=O)NC[C@H]1CO1 | 1.890 |
| O=[N+]([O-])[C@H]1CCC[C@H](Br)N1 | 3.468 |

C5H8ClN (±0.007 eV)

| isomer | enthalpy above the lowest of these (eV) |
| --- | --- |
| Cl[C@H]1C[N@@]1C1CC1 | 0.000 |
| Cl[C@H]1C[N@]1C1CC1 | 0.000 |

C14H18ClN3O3Si (±0.014 eV)

| isomer | enthalpy above the lowest of these (eV) |
| --- | --- |
| C[Si](C)(COC#N)NC(=O)[C@]1(Oc2ccncc2)CC[C@@H]1Cl | 0.000 |
| C[Si](C)(COC#N)NC(=O)[C@]1(Oc2ccncc2)CC[C@H]1Cl | 0.057 |

C13H26N4O5 (±0.014 eV)

| isomer | enthalpy above the lowest of these (eV) |
| --- | --- |
| CN[C@]1(C(=O)O)N[C@@](NO)(C(C)(C)COC)C[C@H]1NC(C)=O | 0.000 |
| CN[C@]1(C(=O)O)N[C@@](NO)(C(C)(C)COC)C[C@@H]1NC(C)=O | 0.033 |
| CN[C@]1(C(=O)O)N[C@](NO)(C(C)(C)COC)C[C@@H]1NC(C)=O | 0.085 |
| CN[C@]1(C(=O)O)N[C@](NO)(C(C)(C)COC)C[C@H]1NC(C)=O | 0.096 |

C10H11NO6 (±0.012 eV)

| isomer | enthalpy above the lowest of these (eV) |
| --- | --- |
| O=C(O)C[C@H](O)[C@@H](O)c1ccc([N+](=O)[O-])cc1 | 0.000 |
| O=C(O)C[C@H](O)[C@H](O)c1ccc([N+](=O)[O-])cc1 | 0.059 |

C11H11N3O6S (±0.04 eV)

| isomer | enthalpy above the lowest of these (eV) |
| --- | --- |
| COC(=O)Oc1cc(S(=O)(=O)NCO)cc2ncncc12 | 0.000 |
| O=C(O)COc1nc(S(=O)(=O)c2ccccc2)nn1CO | 0.717 |

C13H21FN2O (±0.03 eV)

| isomer | enthalpy above the lowest of these (eV) |
| --- | --- |
| CC(C)c1ncc(C(C)(C)CCCO)c(F)n1 | 0.000 |
| CCO[C@H]1c2nn(C(C)(C)C)cc2CC[C@@H]1F | 0.592 |